## Electron affinities of radicals, calculated (isolated molecules, 298.15 K, ±0.02 eV)

| radical | anion | electron affinity (eV) |
| --- | --- | --- |
| [C]#Cc1csc(Br)n1 | [C-]#Cc1csc(Br)n1 | 3.466 |
| [C]#Cc1csc(C#C)n1 | [C-]#Cc1csc(C#C)n1 | 3.396 |
| [C]#Cc1nc(C#C)cs1 | [C-]#Cc1nc(C#C)cs1 | 3.716 |
| [C]#Cc1csc(C#N)n1 | [C-]#Cc1csc(C#N)n1 | 3.750 |
| [C]#Cc1csc(C(=O)OC)n1 | [C-]#Cc1csc(C(=O)OC)n1 | 3.455 |
| [C]#Cc1csc(C(C)(C)C)n1 | [C-]#Cc1csc(C(C)(C)C)n1 | 3.171 |
| [C]#Cc1csc(C(F)(F)F)n1 | [C-]#Cc1csc(C(F)(F)F)n1 | 3.615 |
| [C]#Cc1csc(C(N)=O)n1 | [C-]#Cc1csc(C(N)=O)n1 | 3.515 |
| C#Cc1csc(C([NH])=O)n1 | C#Cc1csc(C([NH-])=O)n1 | 3.424 |
| [C]#Cc1csc(C=O)n1 | [C-]#Cc1csc(C=O)n1 | 3.595 |
| [C]#Cc1csc(CC)n1 | [C-]#Cc1csc(CC)n1 | 3.189 |
| [C]#Cc1csc(CO)n1 | [C-]#Cc1csc(CO)n1 | 3.424 |
| C#Cc1csc(C[O])n1 | C#Cc1csc(C[O-])n1 | 2.681 |
| [C]#Cc1csc(Cc2ccccc2)n1 | [C-]#Cc1csc(Cc2ccccc2)n1 | 3.243 |
| [C]#Cc1csc(N)n1 | [C-]#Cc1csc(N)n1 | 3.074 |
| C#Cc1csc([NH])n1 | C#Cc1csc([NH-])n1 | 2.314 |